**Enthalpies of isomers (computed, gas phase, 298.15 K)**

C8H10O4 (±0.2 kcal/mol)

| isomer | ΔH relative to the lowest isomer listed (kcal/mol) |
| --- | --- |
| C=C(CO/C=C/C(=O)O)[C@H]1CO1 | 0.0 |
| C=C(CO/C=C\C(=O)O)[C@H]1CO1 | 3.2 |

C6H11NO3 (±0.2 kcal/mol)

| isomer | ΔH relative to the lowest isomer listed (kcal/mol) |
| --- | --- |
| COCC[C@H](N=O)[C@@H]1CO1 | 0.0 |
| COCC[C@H](N=O)[C@H]1CO1 | 0.4 |

C7H6BrNO2S (±0.2 kcal/mol)

| isomer | ΔH relative to the lowest isomer listed (kcal/mol) |
| --- | --- |
| O=C(Cc1cccs1)O/N=C\Br | 0.0 |
| O=C(Cc1cccs1)O/N=C/Br | 2.8 |

C6H10O3S (±0.5 kcal/mol)

| isomer | ΔH relative to the lowest isomer listed (kcal/mol) |
| --- | --- |
| CS/C=C\[C@H](O)CC(=O)O | 0.0 |
| CS[C@H](O)/C=C/CC(=O)O | 2.2 |
| COC(=O)/C=C/[C@H](O)SC | 10.6 |
| C=COC/C=C/S(C)(=O)=O | 44.2 |